## Bonds broken and formed (calculated, isolated molecules, 298.15 K, bond dissociation enthalpies in kcal/mol, machine-learned potential, ±0.5 kcal/mol)

CC(=O)NCF + hydrogen peroxide, OO → CC(=O)NO + OCF: ΔH -22.7 kcal/mol
  broken: N-C in CC(=O)NCF 100.6, O-O in hydrogen peroxide, OO 50.1
  formed: N-O in CC(=O)NO 70.3, C-O in OCF 103.1

CC(=O)NCN(C)C + chloromethane, CCl → methane, C + CN(C)CNC(=O)CCl: ΔH -3.3 kcal/mol
  broken: H-C in CC(=O)NCN(C)C 98.4, C-Cl in chloromethane, CCl 83.6
  formed: H-C in methane, C 104.7, C-Cl in CN(C)CNC(=O)CCl 80.6

CC(C)CC(=O)NCO + water, O → OCO + CC(C)CC(N)=O: ΔH 6.3 kcal/mol
  broken: C-N in CC(C)CC(=O)NCO 98.4, O-H in water, O 118.6
  formed: C-O in OCO 98.7, N-H in CC(C)CC(N)=O 112.0